**Geometry (computed, isolated molecules, Å, at the energy minimum)**

**CO[C@H](SC)c1ccccc1, C9H12OS**

Rotational constants (GHz): 1.642, 0.659, 0.580

23
C9H12OS
H -1.4817 1.8961 -2.7178
O -0.7412 1.6486 -0.7963
C -0.9977 2.4646 -1.9230
H 1.8527 -1.5996 3.5366
C -1.8363 -1.3281 -1.0508
C 1.5088 -1.1507 2.6157
S -0.5738 -0.6808 -2.1602
C 1.6898 -0.8848 0.2285
C 0.4393 -0.2653 2.6263
H -0.0677 2.8940 -2.3054
H -0.0518 -0.0216 3.5579
H -0.8301 1.0129 1.4475
H -2.4831 -0.5241 -0.7085
C 0.1438 0.5983 -1.0659
C 0.6172 0.0071 0.2360
H 1.0026 0.9641 -1.6411
H -2.4218 -2.0395 -1.6275
H 2.1646 -1.1377 -0.7106
H -1.6521 3.2628 -1.5871
H 2.9719 -2.1432 1.3936
H -1.3843 -1.8320 -0.1998
C -0.0060 0.3160 1.4410
C 2.1369 -1.4572 1.4109

**CO[C@H](c1ccccc1)C1CC1, C11H14O**

Rotational constants (GHz): 1.628, 0.628, 0.571

26
C11H14O
H -0.1086 -3.7433 1.7536
H -0.3801 -2.4041 3.8178
C -0.1628 -0.6418 0.3734
H 2.7483 2.0681 -0.3003
C 1.3819 0.5523 -1.1693
H -0.2536 -0.6852 -1.7542
H -0.3834 1.1842 1.4696
H 2.1266 -0.2202 -1.0326
H 0.8361 2.0076 -2.7376
C 1.6778 1.5990 -2.2002
O -0.9109 1.1441 -1.0938
C -0.3174 0.1071 1.5397
H 2.5945 1.5069 -2.7622
C -0.0274 0.0479 -0.9667
H 0.0175 -2.6149 -0.4420
H 0.9893 2.5620 -0.3318
H -2.4057 0.1037 -2.0793
C -0.1635 -2.6651 1.6981
C 1.7691 1.9339 -0.7336
C -2.2587 0.7374 -1.1996
C -0.0925 -2.0286 0.4622
C -0.3977 -0.5260 2.7738
H -0.5230 0.0613 3.6729
H -2.5823 0.1887 -0.3119
C -0.3176 -1.9136 2.8566
H -2.8560 1.6388 -1.3027